# Bonds broken and formed, calculated (isolated molecules, 298.15 K, bond dissociation enthalpies in kcal/mol, ±0.5 kcal/mol)

CCCCCC(N)=O + bromine, BrBr -> NC(=O)CCBr + CCCBr
Broken: C-C in CCCCCC(N)=O 89.3, Br-Br in bromine, BrBr 46.0
Formed: C-Br in NC(=O)CCBr 70.9, C-Br in CCCBr 71.4
ΔH = 135.3 - 142.3 = -7.0 kcal/mol